# Proton affinities of FN1CCN(Cl)CC1 (computed, isolated molecules, 298.15 K, from a machine-learned potential, ±1.9 kJ/mol)

ion formed: atom, proton affinity (kJ/mol)
FN1CC[NH+](Cl)CC1: N, 859.4
F[NH+]1CCN(Cl)CC1: N, 850.2